**Enthalpies of isomers of C12H20O2 (computed, isolated molecules, 298.15 K, machine-learned potential, ±0.2 kcal/mol)**

isomer,relative enthalpy (kcal/mol)
C=C[C@H](COC)OC/C=C/C1CCC1,0.3
C=C[C@H](COC)OC/C=C\C1CCC1,0.0